# Computed geometry (isolated molecules, Å, at the energy minimum)

36
C12H19F3OS
C 0.5080 -0.0330 1.9733
H -1.9849 -0.7866 1.4326
H 1.9972 0.1588 3.4878
C -0.6131 0.8880 -2.2177
H -0.8081 1.0403 -3.2786
C 0.9587 -0.5930 -0.4405
H 1.8580 -2.4651 -0.9950
C -3.5528 2.4184 -2.3901
F -3.8636 3.6901 -2.5708
F -4.5753 1.8251 -1.7560
H 0.0783 1.6656 -1.8885
H 1.3172 0.4382 -0.3760
H -2.6328 0.2807 -1.8440
H 3.8502 -0.9118 2.4450
H 0.6732 1.0000 1.6517
H -1.0977 1.5814 0.4339
C -1.9152 1.0024 -1.4520
C -1.8116 0.8480 0.0527
H 0.0957 -1.9160 1.0173
H 2.8972 -1.0741 -1.1827
H 3.2202 0.2083 1.2592
H 1.5429 -1.4971 3.1522
H -0.2991 0.0030 2.7092
C 2.1698 -1.5342 -0.5123
C -1.4553 -0.5754 0.5022
S 0.1902 -0.7185 -2.0846
H -1.8315 -1.2874 -0.2338
C 2.9946 -0.7185 1.7961
H 3.8266 -2.2944 0.5787
C 0.0283 -0.8524 0.7635
C 1.7630 -0.5357 2.6784
O -2.4136 2.3491 -1.7054
H 2.2957 -2.6811 1.3151
H -2.7841 1.1244 0.4597
C 2.8453 -1.8804 0.8147
F -3.4716 1.8328 -3.5950

Structure: FC(F)(F)O[C@@H]1CC[C@@H]2CCCCC[C@H]2SC1

28
C9H14F3NO
O -0.5915 1.2717 -2.2294
H 1.5563 -2.6767 0.0342
H -1.5208 2.2906 0.0040
H 1.6926 0.8949 1.4558
C -0.8291 0.5311 -1.0022
F -1.4420 -0.2861 -3.5765
H 0.2092 2.0044 0.1211
C 0.2288 -0.5424 -0.8543
F -2.6991 1.3304 -2.9420
H 1.6058 0.0773 3.0040
H 1.2056 -0.0523 -0.8652
N 1.2094 -2.1360 0.8148
C -0.0486 -0.3974 1.6645
H -0.8827 1.4865 2.2972
C 1.4225 -0.0439 1.9387
F -1.0594 1.7143 -4.2868
H -1.8253 0.0858 -1.0530
C -0.9884 0.7872 1.4665
H 2.9052 -0.8435 0.5590
C 0.0518 -1.3250 0.4535
C -1.4283 1.0109 -3.2306
H 2.8369 -1.7226 2.0827
C -0.7672 1.5161 0.1438
H -2.0201 0.4258 1.4964
H -0.4134 -1.0009 2.4964
H -0.8320 -1.9627 0.3730
C 2.2300 -1.2117 1.3377
H 0.1937 -1.2255 -1.7035

Structure: FC(F)(F)O[C@@H]1CC[C@@H]2CCN[C@@H]2C1

28
C9H14F3NO
C 0.0960 1.2805 -1.2873
H 0.7093 1.9907 -1.8414
C -0.4115 -1.1058 -0.8418
C -0.5595 -3.1462 0.4472
F 1.9186 3.7815 0.4556
C 0.3283 1.4896 0.2010
H -1.5168 0.6925 0.9394
H -1.7429 -1.7625 1.3780
C 0.7920 3.5910 1.1594
H -1.4775 -0.8766 -0.9680
H 0.9916 -1.0300 0.7628
C -0.4462 0.5153 1.0766
H -1.4557 -3.7628 0.4517
H 0.1513 -0.2853 -2.7721
C -0.0902 -0.8855 0.6324
F 1.1711 3.0575 2.3301
C -0.2100 -2.6117 -0.9727
H 0.2575 -3.7528 0.8351
N -0.7528 -1.9770 1.3362
H -0.9489 1.5202 -1.4989
F 0.2539 4.7737 1.3996
H -0.8278 -3.0576 -1.7499
H 0.8323 -2.8278 -1.2133
H 1.4565 -0.3767 -1.6013
O -0.0978 2.8414 0.5125
H 1.3945 1.4028 0.4189
H -0.2051 0.6814 2.1258
C 0.3900 -0.1599 -1.7156

Structure: FC(F)(F)O[C@@H]1CC[C@H]2CCN[C@@H]2C1

24
C7H11F3N2O
O 0.7697 -0.9788 -1.2750
H -1.7041 -1.0357 -1.4782
H 0.1619 -2.1080 0.3498
H -0.1389 1.3161 -0.8315
H -2.1661 -1.6581 0.0928
N 1.5474 0.5840 1.1050
C -0.0499 -1.1365 -0.0886
C 0.2402 0.0306 0.8155
C 1.1518 1.9059 1.6274
H -2.5788 1.0348 -0.6457
N -0.2038 2.2594 1.0744
H -0.2473 -0.1891 1.7729
C 1.1021 -2.1125 -1.8962
H -0.1610 3.1394 0.5826
C -1.5547 -0.9103 -0.4086
C -0.5378 1.1620 0.1803
H 1.0696 1.8359 2.7101
H 1.9043 2.6534 1.3817
F 1.7907 -1.8085 -2.9828
H -2.4005 0.5240 1.0344
C -1.9165 0.5363 0.0580
H 2.0334 0.7066 0.2228
F 1.8550 -2.9174 -1.1374
F 0.0332 -2.8335 -2.2637

Structure: FC(F)(F)O[C@@H]1CC[C@H]2NCN[C@@H]21